## Bond strengths, calculated (gas phase, 298.15 K, some bonds left out, ±0.5 kcal/mol)

### C=C(C=CCC(=O)O)c1ccc(Cl)cc1

bond: radicals formed | bond dissociation enthalpy (kcal/mol)
- C-H: C=C(C=CCC(=O)O)c1c[c]c(Cl)cc1 + hydrogen atom, [H] | 114.5
- C-H: [CH]=C(C=CCC(=O)O)c1ccc(Cl)cc1 + hydrogen atom, [H] | 113.3
- C-H: C=C(C=CCC(=O)O)c1[c]cc(Cl)cc1 + hydrogen atom, [H] | 113.3
- O-H: C=C(C=CCC([O])=O)c1ccc(Cl)cc1 + hydrogen atom, [H] | 109.7
- C-H: C=C(C=[C]CC(=O)O)c1ccc(Cl)cc1 + hydrogen atom, [H] | 109.7
- C-O: C=C(C=CC[C]=O)c1ccc(Cl)cc1 + hydroxyl radical, [OH] | 109.2
- C-C: C=[C]c1ccc(Cl)cc1 + [CH]=CCC(=O)O | 107.9
- C-C: C=[C]C=CCC(=O)O + Clc1cc[c]cc1 | 105.6
- C-H: C=C([C]=CCC(=O)O)c1ccc(Cl)cc1 + hydrogen atom, [H] | 102.6
- C-C: [CH]=CC(=C)c1ccc(Cl)cc1 + [CH2]C(=O)O | 97.8
- C-Cl: C=C(C=CCC(=O)O)c1cc[c]cc1 + chlorine atom, [Cl] | 97.2
- C-H: C=C(C=C[CH]C(=O)O)c1ccc(Cl)cc1 + hydrogen atom, [H] | 78.6
- C-C: [CH2]C=CC(=C)c1ccc(Cl)cc1 + O=[C]O | 73.3

### COCNS(=O)(=O)c1cccc(CO)c1

- C-H: COCNS(=O)(=O)c1[c]ccc(CO)c1 + hydrogen atom, [H] | 114.7
- C-H: COCNS(=O)(=O)c1[c]c(CO)ccc1 + hydrogen atom, [H] | 114.1
- C-H: COCNS(=O)(=O)c1cc[c]c(CO)c1 + hydrogen atom, [H] | 113.7
- C-H: COCNS(=O)(=O)c1c[c]cc(CO)c1 + hydrogen atom, [H] | 113.0
- O-H: COCNS(=O)(=O)c1cccc(C[O])c1 + hydrogen atom, [H] | 105.1
- N-H: COC[N]S(=O)(=O)c1cccc(CO)c1 + hydrogen atom, [H] | 104.3
- C-C: COCNS(=O)(=O)c1c[c]ccc1 + [CH2]O | 99.5
- C-H: [CH2]OCNS(=O)(=O)c1cccc(CO)c1 + hydrogen atom, [H] | 96.8
- C-H: CO[CH]NS(=O)(=O)c1cccc(CO)c1 + hydrogen atom, [H] | 94.2
- C-N: [CH2]OC + [NH]S(=O)(=O)c1cccc(CO)c1 | 89.2
- C-S: COCN[S](=O)=O + OCc1c[c]ccc1 | 84.7
- C-O: methoxy radical, C[O] + [CH2]NS(=O)(=O)c1cccc(CO)c1 | 84.3
- C-O: methyl radical, [CH3] + [O]CNS(=O)(=O)c1cccc(CO)c1 | 83.7
- C-H: COCNS(=O)(=O)c1cccc([CH]O)c1 + hydrogen atom, [H] | 82.5
- C-O: [CH2]c1cccc(S(=O)(=O)NCOC)c1 + hydroxyl radical, [OH] | 81.3
- N-S: COC[NH] + O=[S](=O)c1cccc(CO)c1 | 74.2

### COC(=O)CNC(=O)NCC(C)(C)C

- N-H: COC(=O)C[N]C(=O)NCC(C)(C)C + hydrogen atom, [H] | 103.2
- C-H: [CH2]C(C)(C)CNC(=O)NCC(=O)OC + hydrogen atom, [H] | 102.6
- N-H: COC(=O)CNC(=O)[N]CC(C)(C)C + hydrogen atom, [H] | 102.0
- C-O: methoxy radical, C[O] + CC(C)(C)CNC(=O)NC[C]=O | 100.9
- C-H: [CH2]OC(=O)CNC(=O)NCC(C)(C)C + hydrogen atom, [H] | 100.0
- C-H: COC(=O)CNC(=O)N[CH]C(C)(C)C + hydrogen atom, [H] | 94.8
- C-N: COC(=O)CN[C]=O + CC(C)(C)C[NH] | 94.6
- C-N: COC(=O)C[NH] + CC(C)(C)CN[C]=O | 94.2
- C-N: COC(=O)CNC([NH])=O + [CH2]C(C)(C)C | 92.6
- C-C: COC(=O)CNC(=O)NC[C](C)C + methyl radical, [CH3] | 88.9
- C-C: CO[C]=O + [CH2]NC(=O)NCC(C)(C)C | 87.6
- C-N: [CH2]C(=O)OC + CC(C)(C)CNC([NH])=O | 86.7
- C-H: COC(=O)[CH]NC(=O)NCC(C)(C)C + hydrogen atom, [H] | 82.9
- C-C: [CH2]NC(=O)NCC(=O)OC + tert-butyl radical, C[C](C)C | 81.6

### CCC1CCNC1

- C-H: [CH2]CC1CCNC1 + hydrogen atom, [H] | 101.5
- C-H: C[CH]C1CCNC1 + hydrogen atom, [H] | 99.0
- C-H: CCC1[CH]CNC1 + hydrogen atom, [H] | 97.5
- C-H: CC[C]1CCNC1 + hydrogen atom, [H] | 95.9
- N-H: CCC1CC[N]C1 + hydrogen atom, [H] | 91.4
- C-H: CCC1[CH]NCC1 + hydrogen atom, [H] | 90.4
- C-H: CCC1C[CH]NC1 + hydrogen atom, [H] | 90.3
- C-C: methyl radical, [CH3] + [CH2]C1CCNC1 | 89.5
- C-C: ethyl radical, [CH2]C + [CH]1CCNC1 | 86.0

### C=CSC(C=C)CF

- C-H: [CH]=CSC(C=C)CF + hydrogen atom, [H] | 111.5
- C-H: [CH]=CC(CF)SC=C + hydrogen atom, [H] | 111.5
- C-F: [CH2]C(C=C)SC=C + fluorine atom, [F] | 111.4
- C-H: C=[C]C(CF)SC=C + hydrogen atom, [H] | 109.0
- C-H: C=[C]SC(C=C)CF + hydrogen atom, [H] | 103.9
- C-H: C=CSC([CH]F)C=C + hydrogen atom, [H] | 99.7
- C-C: C=CS[CH]CF + vinyl radical, [CH]=C | 93.2
- C-S: vinyl radical, [CH]=C + C=CC([S])CF | 86.2
- C-H: C=CS[C](C=C)CF + hydrogen atom, [H] | 82.2
- C-C: C=C[CH]SC=C + [CH2]F | 72.8
- C-S: C=C[S] + C=C[CH]CF | 53.4

### Fc1ccc2cc(S)oc2c1

- C-F: fluorine atom, [F] + Sc1cc2cc[c]cc2o1 | 126.1
- C-H: Fc1ccc2[c]c(S)oc2c1 + hydrogen atom, [H] | 120.7
- C-H: Fc1[c]c2oc(S)cc2cc1 + hydrogen atom, [H] | 117.9
- C-H: Fc1c[c]c2cc(S)oc2c1 + hydrogen atom, [H] | 113.9
- C-S: Fc1ccc2c[c]oc2c1 + sulfanyl radical, [SH] | 94.9
- S-H: Fc1ccc2cc([S])oc2c1 + hydrogen atom, [H] | 73.2

### COC(CO)CCC(=O)O

- O-H: COC(CO)CCC([O])=O + hydrogen atom, [H] | 110.7
- C-O: COC(CO)CC[C]=O + hydroxyl radical, [OH] | 109.7
- O-H: COC(C[O])CCC(=O)O + hydrogen atom, [H] | 107.2
- C-H: COC([CH]CC(=O)O)CO + hydrogen atom, [H] | 99.7
- C-H: [CH2]OC(CO)CCC(=O)O + hydrogen atom, [H] | 95.5
- C-O: [CH2]C(CCC(=O)O)OC + hydroxyl radical, [OH] | 95.4
- C-H: COC([CH]O)CCC(=O)O + hydrogen atom, [H] | 95.0
- C-C: [CH2]CC(CO)OC + O=[C]O | 93.5
- C-H: CO[C](CO)CCC(=O)O + hydrogen atom, [H] | 93.2
- C-H: COC(CO)C[CH]C(=O)O + hydrogen atom, [H] | 93.1
- C-O: methoxy radical, C[O] + O=C(O)CC[CH]CO | 87.3
- C-C: CO[CH]CO + [CH2]CC(=O)O | 87.1
- C-C: [CH2]C(CO)OC + [CH2]C(=O)O | 86.4
- C-C: CO[CH]CCC(=O)O + [CH2]O | 84.2
- C-O: methyl radical, [CH3] + [O]C(CO)CCC(=O)O | 83.1

### C=COC(C#N)C=CN(C)C

- C-H: C=COC([C]=CN(C)C)C#N + hydrogen atom, [H] | 113.0
- C-H: [CH]=COC(C#N)C=CN(C)C + hydrogen atom, [H] | 112.4
- C-H: C=[C]OC(C#N)C=CN(C)C + hydrogen atom, [H] | 110.4
- C-H: C=COC(C#N)C=[C]N(C)C + hydrogen atom, [H] | 107.0
- C-C: C=CO[CH]C=CN(C)C + [C]#N | 100.4
- C-N: [CH]=CC(C#N)OC=C + C[N]C | 98.9
- C-O: vinyl radical, [CH]=C + CN(C)C=CC([O])C#N | 97.7
- C-C: C=CO[CH]C#N + [CH]=CN(C)C | 93.7
- C-H: [CH2]N(C)C=CC(C#N)OC=C + hydrogen atom, [H] | 91.4
- C-H: C=CO[C](C#N)C=CN(C)C + hydrogen atom, [H] | 76.3
- C-N: C=COC(C#N)C=C[N]C + methyl radical, [CH3] | 70.2
- C-O: C=C[O] + CN(C)C=C[CH]C#N | 38.9